**Geometry (calculated, gas phase, Å, at the energy minimum)**

17
C5H9NO2
H -1.63 -0.19 1.79
O 0.52 -0.09 -2.25
H -0.42 1.67 -2.00
H -1.95 -1.72 0.98
C -1.45 -0.76 0.88
H 0.40 -1.67 1.45
C 0.97 1.26 -0.36
O -2.03 0.00 -0.17
C 0.84 0.29 0.78
H 0.22 -1.46 -0.29
H -1.99 -0.52 -0.97
C 0.30 0.93 -1.63
C 0.05 -0.98 0.68
H 0.84 0.75 1.76
H 2.21 -0.30 -0.59
N 2.11 0.46 0.08
H 1.02 2.32 -0.12

Structure: O=C[C@@H]1N[C@@H]1CCO